Isomers (computed, isolated molecules, 298.15 K):

C7H8N2S (±0.02 eV)

isomer	ΔH relative to the lowest isomer listed (eV)
c1ncc2c(n1)CCCS2	0.000
c1ncc2c(n1)CSCC2	0.040

C7H11BO5 (±0.01 eV)

isomer	ΔH relative to the lowest isomer listed (eV)
C=C(CO/C=C\OC(C)=O)B(O)O	0.000
C=C(CO/C=C/OC(C)=O)B(O)O	0.085

C13H15N2O3PS2 (±0.013 eV)

isomer	ΔH relative to the lowest isomer listed (eV)
CP(C)[C@H]1C[C@](O)(S(=O)(=O)c2cscn2)c2ccncc21	0.000
CP(C)[C@H]1C[C@@](O)(S(=O)(=O)c2cscn2)c2ccncc21	0.027

C16H27NO3S2 (±0.014 eV)

isomer	ΔH relative to the lowest isomer listed (eV)
O[C@H]([C@H]1CC[C@]23OCC[C@@H]2CCNS[C@H]3C1)[C@@H]1CCSCO1	0.000
O[C@H]([C@H]1CC[C@@]23OCC[C@H]2CCNS[C@@H]3C1)[C@@H]1CCSCO1	0.083

C8H11NS (±0.02 eV)

isomer	ΔH relative to the lowest isomer listed (eV)
CC(C)c1cncc(S)c1	0.000
CC(C)c1cnccc1S	0.026
CCc1cncc(SC)c1	0.111

C3H4O4 (±0.007 eV)

isomer	ΔH relative to the lowest isomer listed (eV)
O=C(O)[C@H]1O[C@H]1O	0.000
O=C(O)[C@H]1O[C@@H]1O	0.164

C11H24N4O (±0.011 eV)

isomer	ΔH relative to the lowest isomer listed (eV)
CCCN(CCC)[C@]1(/C=N/O)CN[C@@H](N)C1	0.000
CCCN(CCC)[C@]1(/C=N/O)CN[C@H](N)C1	0.041
CCCN(CCC)[C@]1(/C=N\O)CN[C@H](N)C1	0.154
CCCN(CCC)[C@]1(/C=N\O)CN[C@@H](N)C1	0.186

C5H11NO2S (±0.018 eV)

isomer	ΔH relative to the lowest isomer listed (eV)
CCCNC(=O)OCS	0.000
CCNC(=O)OCSC	0.107
NC(=O)CSCCCO	0.132
CN(C)CSCC(=O)O	0.509
CSCOCNC(C)=O	0.578
COCCSCC(N)=O	0.594
NS(=O)(=O)CC1CCC1	1.294
C=CCS(=O)(=O)NCC	1.352
C=CCNS(=O)(=O)CC	1.363
CS(=O)(=O)NCC1CC1	1.615
CNS(=O)(=O)CC1CC1	1.685
CC(C)CSC[N+](=O)[O-]	3.198